# Torsional profiles of C=CC(=C)Cl, computed (isolated molecules, the rest relaxed at each angle, atoms numbered as in the SMILES, hydrogens last, from a machine-learned potential, ±0.004 eV)

| C1-C2-C3-C4 angle (degrees) | relative energy (eV) |
| --- | --- |
| 0 | 0.151 |
| 60 | 0.150 |
| 120 | 0.231 |
| 180 | 0.000 |
| 240 | 0.231 |
| 300 | 0.150 |